**Conformers, computed (gas phase, atoms numbered as in the SMILES, hydrogens last, ±0.4 kJ/mol)**

C#Cc1ccc2ccc(C(N)=O)cc2n1:

| conformer | shape | energy above the lowest (kJ/mol) |
| --- | --- | --- |
| 1 | C8-C9-C10-N11 163°; C9-C10-N11-H21 -173° | 0.0 |
| 2 | C8-C9-C10-N11 -22°; C9-C10-N11-H21 -171° | 5.7 |

C#Cc1ccc2ccc(CC)nc2c1:

| conformer | shape | energy above the lowest (kJ/mol) |
| --- | --- | --- |
| 1 | C8-C9-C10-C11 98° | 0.0 |
| 2 | C8-C9-C10-C11 179° | 0.6 |

C#Cc1ccc2ccc(CN)nc2c1:

| conformer | shape | energy above the lowest (kJ/mol) |
| --- | --- | --- |
| 1 | C8-C9-C10-N11 -179°; C9-C10-N11-H22 -57° | 0.0 |
| 2 | C8-C9-C10-N11 -40°; C9-C10-N11-H22 170° | 1.3 |
| 3 | C8-C9-C10-N11 61°; C9-C10-N11-H22 173° | 11.8 |

C#Cc1ccc2ccc(NC(C)=O)nc2c1:

| conformer | shape | energy above the lowest (kJ/mol) |
| --- | --- | --- |
| 1 | C8-C9-N10-C11 -1°; C9-N10-C11-C12 -178° | 0.0 |
| 2 | C8-C9-N10-C11 180°; C9-N10-C11-C12 0° | 12.3 |
| 3 | C8-C9-N10-C11 0°; C9-N10-C11-C12 0° | 21.1 |